Calculated vibrations (isolated molecules, harmonic)

CP(C)CC(=S)Cc1ccccc1, C11H15PS

Frequencies (harmonic, cm-1): 10, 25, 35, 66, 87, 130, 182, 200, 207, 227, 265, 287, 315, 373, 382, 410, 483, 516, 614, 628, 678, 703, 712, 731, 747, 788, 812, 828, 843, 862, 889, 926, 932, 958, 968, 990, 1007, 1018, 1050, 1083, 1096, 1143, 1173, 1188, 1199, 1225, 1245, 1281, 1318, 1333, 1334, 1355, 1365, 1455, 1464, 1466, 1474, 1475, 1479, 1489, 1532, 1633, 1652, 3026, 3028, 3032, 3035, 3105, 3116, 3116, 3117, 3127, 3130, 3170, 3173, 3187, 3197, 3208
Zero-point energy: 604.8 kJ/mol
Entropy at 298.15 K (vibrations below 60 cm^-1 counted as 60): 505.0 J/(mol K)
Rotational constants (GHz): 0.923, 0.385, 0.298

C[Si](C)(C)/C(C[N+](=O)[O-])=N/O, C5H12N2O3Si

Frequencies (harmonic, cm-1): 41, 48, 68, 114, 126, 142, 163, 166, 175, 191, 208, 236, 245, 301, 340, 412, 420, 479, 531, 615, 641, 690, 707, 710, 748, 772, 779, 790, 869, 872, 877, 932, 975, 988, 1170, 1218, 1289, 1293, 1302, 1323, 1369, 1420, 1454, 1455, 1458, 1461, 1466, 1474, 1480, 1613, 1635, 3032, 3033, 3035, 3096, 3110, 3112, 3117, 3130, 3133, 3136, 3168, 3839
Zero-point energy: 467.7 kJ/mol
Entropy at 298.15 K (vibrations below 60 cm^-1 counted as 60): 498.3 J/(mol K)
Rotational constants (GHz): 1.020, 0.869, 0.595